## Computed conformers (gas phase, atoms numbered as in the SMILES, hydrogens last, ±0.1 kcal/mol)

### C=C[C@@]1(NS(=O)(=O)[C@@H]2N[C@H](F)N[C@@H](Br)[C@]2(/C=C/O)OC)CCSS1

conformer: shape, ΔE (kcal/mol)
1: C1-C2-C3-N4 118°; C2-C3-N4-S5 161°; C3-N4-S5-O6 -175°; N4-S5-C8-N9 -158°; C13-C15-C16-C17 -156°; S5 on C8 axial; F11 on C10 axial; Br14 on C13 equatorial; C16 on C15 axial; O19 on C15 equatorial, 0.00
2: C1-C2-C3-N4 177°; C2-C3-N4-S5 74°; C3-N4-S5-O6 -27°; N4-S5-C8-N9 -148°; C13-C15-C16-C17 -159°; S5 on C8 axial; F11 on C10 axial; Br14 on C13 equatorial; C16 on C15 axial; O19 on C15 equatorial, 2.09
3: C1-C2-C3-N4 -130°; C2-C3-N4-S5 77°; C3-N4-S5-O6 114°; N4-S5-C8-N9 -33°; C13-C15-C16-C17 110°; S5 on C8 axial; F11 on C10 axial; Br14 on C13 equatorial; C16 on C15 axial; O19 on C15 equatorial, 2.55
4: C1-C2-C3-N4 111°; C2-C3-N4-S5 50°; C3-N4-S5-O6 17°; N4-S5-C8-N9 -30°; C13-C15-C16-C17 17°; S5 on C8 axial; F11 on C10 axial; Br14 on C13 equatorial; C16 on C15 axial; O19 on C15 equatorial, 5.37

### C=C[C@@]1(NS(=O)(=O)[C@@H]2N[C@H](F)N[C@H](Br)[C@]2(/C=C/O)OC)CCSS1

1: C1-C2-C3-N4 22°; C2-C3-N4-S5 88°; C3-N4-S5-O6 -51°; N4-S5-C8-N9 64°; C13-C15-C16-C17 -153°; hydrogen bond N4-H···O19 2.05 Å, 0.00
2: C1-C2-C3-N4 171°; C2-C3-N4-S5 -68°; C3-N4-S5-O6 25°; N4-S5-C8-N9 -63°; C13-C15-C16-C17 -82°; S5 on C8 equatorial; F11 on C10 equatorial; Br14 on C13 equatorial; C16 on C15 equatorial; O19 on C15 axial, 0.51
3: C1-C2-C3-N4 -118°; C2-C3-N4-S5 62°; C3-N4-S5-O6 164°; N4-S5-C8-N9 -65°; C13-C15-C16-C17 12°, 1.65
4: C1-C2-C3-N4 -119°; C2-C3-N4-S5 60°; C3-N4-S5-O6 36°; N4-S5-C8-N9 -49°; C13-C15-C16-C17 -148°; S5 on C8 equatorial; F11 on C10 equatorial; Br14 on C13 equatorial; C16 on C15 equatorial; O19 on C15 axial, 2.53
5: C1-C2-C3-N4 115°; C2-C3-N4-S5 42°; C3-N4-S5-O6 26°; N4-S5-C8-N9 83°; C13-C15-C16-C17 -130°; S5 on C8 equatorial; F11 on C10 equatorial; Br14 on C13 equatorial; C16 on C15 equatorial; O19 on C15 axial, 4.20

### Sc1c[nH]c(C#CO[C@@]23CCC[C@H]2[C@@H]2CCN[C@@H]2CN3)c1

1: H22-S1-C2-C3 101°; C7-O8-C9-C10 76°; O8 on C9 axial; C10 on C9 equatorial; C12 on C13 equatorial; C15 on C14 equatorial; N17 on C18 axial, 0.00
2: H22-S1-C2-C3 101°; C7-O8-C9-C10 74°; O8 on C9 axial; C10 on C9 equatorial; C12 on C13 equatorial; C15 on C14 equatorial; N17 on C18 axial, 0.00
3: H22-S1-C2-C3 -101°; C7-O8-C9-C10 74°; O8 on C9 axial; C10 on C9 equatorial; C12 on C13 equatorial; C15 on C14 equatorial; N17 on C18 axial, 0.06
4: H22-S1-C2-C3 -103°; C7-O8-C9-C10 76°; O8 on C9 axial; C10 on C9 equatorial; C12 on C13 equatorial; C15 on C14 equatorial; N17 on C18 axial, 1.27